Tautomers, calculated (gas phase, 298.15 K, ±0.02 eV):

{"tautomer_a": "NC(=O)C1CCN(C(N)=O)CC1", "tautomer_b": "NC(=O)N1CCC(=C(N)O)CC1", "delta_h_a_to_b_ev": 0.995, "delta_g_a_to_b_ev": 1.027}
{"tautomer_a": "NC(=O)C1CCN(C(N)=O)CC1", "tautomer_b": "N=C(O)C1CCN(C(=N)O)CC1", "delta_h_a_to_b_ev": 1.179, "delta_g_a_to_b_ev": 1.218}
{"tautomer_a": "NC(=O)C1CCN(C(N)=O)CC1", "tautomer_b": "N=C(O)C1CCN(C(N)=O)CC1", "delta_h_a_to_b_ev": 0.498, "delta_g_a_to_b_ev": 0.541}
{"tautomer_a": "NC(=O)C1CCN(C(N)=O)CC1", "tautomer_b": "N=C(O)N1CCC(C(N)=O)CC1", "delta_h_a_to_b_ev": 0.652, "delta_g_a_to_b_ev": 0.660}